Computed conformers of CC(=O)N[C@@H]1CC[C@@H]2CNC[C@H]21 (isolated molecules, atoms numbered as in the SMILES, hydrogens last, ±0.1 kcal/mol):

conformer,shape,relative energy (kcal/mol)
1,C1-C2-N4-C5 -177°; C2-N4-C5-C6 -167°,0.00
2,C1-C2-N4-C5 180°; C2-N4-C5-C6 -75°,0.42
3,C1-C2-N4-C5 -179°; C2-N4-C5-C6 57°,0.82
4,C1-C2-N4-C5 11°; C2-N4-C5-C6 -157°,2.50
5,C1-C2-N4-C5 -11°; C2-N4-C5-C6 -80°,2.87